## Geometry (computed, isolated molecules, Å, at the energy minimum)

40
C18H18N2O2
C -2.5588 -0.7142 -1.3520
H 1.9021 -0.6574 3.3632
H 0.2689 1.4251 1.0485
H 3.4771 -1.6172 1.6958
H -4.6290 -1.1532 -1.5153
C -2.6190 0.6149 -1.9940
H 3.3908 4.3334 0.6825
C -2.3872 -3.2603 -0.0611
H 4.9482 2.7916 1.8357
C 1.7332 2.9729 0.7940
H -4.4827 -3.3518 -0.4055
H 1.0440 3.6396 0.2946
H 4.1711 0.5770 2.5816
C -1.3112 -1.1993 -0.8832
C 3.9248 2.4933 1.6560
C 3.0492 3.3618 1.0101
C -3.5804 -2.7698 -0.5275
C 2.1645 0.8396 1.8609
C -1.2329 -2.4659 -0.2391
H 0.6269 -0.6120 2.1626
H 2.0483 -2.6216 1.9204
H -3.6468 2.9936 -2.3663
O -1.6675 1.3541 -2.1066
N 0.0273 -2.7510 0.1414
O -3.8451 0.9281 -2.4420
N 0.7284 -1.6825 -0.2627
C -3.6693 -1.5055 -1.1686
C 2.3978 -1.6632 1.5384
H -3.2801 2.2562 -3.9334
H 0.4394 0.1795 -1.2408
H -2.3200 -4.2201 0.4302
C 3.4843 1.2442 2.0752
C 2.1485 -1.6170 0.0384
H 2.5167 -0.6868 -0.3913
H -4.9702 2.3213 -3.3600
C 1.2960 1.7210 1.2192
C -0.0001 -0.7290 -0.8739
C -3.9329 2.2122 -3.0655
H 2.6387 -2.4533 -0.4571
C 1.7068 -0.5282 2.2971
SMILES: COC(=O)c1cccc2nn(CCCc3ccccc3)cc12

29
C11H15NO2
C -1.2385 1.0672 -0.4867
H 1.8979 -2.5985 3.6639
C 0.1285 1.1731 1.6201
N 0.3396 0.1034 2.6141
C 0.2661 -1.2637 2.1321
O 1.5346 -1.7517 1.8101
H 2.0196 0.2865 -0.0936
H 0.7301 2.0452 1.8468
H 3.2978 -2.3303 2.6024
H -1.1420 1.4424 3.4438
C 1.0731 0.4578 -0.5874
C -0.0281 0.8838 0.1666
C -0.9350 0.8144 2.5893
O -0.2797 0.1624 -3.9232
C -1.5059 0.3562 -4.5990
H -1.3164 0.1126 -5.6388
H -0.3342 -1.3623 1.2233
H -2.1014 1.4019 0.0736
C -0.2676 0.4162 -2.5880
C 2.3591 -1.9099 2.9498
C -1.3717 0.8402 -1.8580
H -2.3291 0.9978 -2.3297
H -1.8392 1.3923 -4.5226
C 0.9578 0.2231 -1.9442
H 1.8010 -0.1156 -2.5287
H 2.5389 -0.9561 3.4440
H -2.2818 -0.3032 -4.2066
H -0.1858 -1.8587 2.9344
H -1.7878 0.2737 2.1922
SMILES: COC[N@]1C[C@@H]1c1ccc(OC)cc1

20
C7H7N3O3
O 2.6472 1.3743 0.2760
H -1.6959 -1.3060 -3.4392
H -2.3401 -1.0357 0.9800
N -0.4627 -0.4628 -1.7393
C 0.5306 0.3007 0.2801
C -1.4957 -0.6927 0.4006
O 1.5896 1.0798 2.2358
C -2.6499 -1.5388 -1.6532
N -2.5227 -1.6540 -2.9893
C -1.4825 -0.8695 -0.9818
H -3.2583 -2.0925 -3.5100
C 0.5471 0.1260 -1.1026
N -0.4867 -0.1066 1.0398
O -3.6062 -1.9267 -1.0079
H 1.3895 0.4684 -1.6852
H 2.4473 1.7602 3.9246
H 2.8339 2.7254 2.4704
C 2.7007 1.7248 2.8722
C 1.7057 0.9750 0.9180
H 3.6090 1.1506 2.7111
SMILES: COC(=O)c1cnc(C(N)=O)cn1

25
C5H14NO4P
H -0.8076 1.0111 2.9987
H 0.9112 -2.0420 -0.7209
C -1.2576 0.4403 2.1778
N -0.4010 0.4463 0.9940
H 0.3251 2.4211 1.2680
H 2.7485 -0.8304 0.5825
H 0.3361 1.8189 -0.4110
O -0.8998 -2.1684 -2.9460
C 0.8737 -0.2027 1.3224
H 2.2098 0.6589 -0.1559
H 1.3519 0.3394 2.1510
H 2.2422 -1.3716 -1.6631
C -0.2123 1.8178 0.5258
O -1.6610 -0.9911 -0.8141
H -1.1874 2.2670 0.3497
H 0.6341 -1.2035 1.6877
H -1.4170 -0.5845 2.5070
O -1.5610 0.2974 -2.9477
C 1.8707 -0.3224 0.1770
H -1.2073 -0.4068 -0.1113
H -1.6504 0.0871 -3.8804
H -2.2214 0.8798 1.9299
C 1.3982 -1.1134 -1.0265
P -0.9208 -0.9320 -2.1786
O 0.5033 -0.3164 -1.8161
SMILES: CN(C)CCCOP(=O)(O)O

43
C15H24N4
C 2.0928 -0.1575 3.0438
C 0.8995 -0.8057 2.7272
H -0.1646 1.0028 2.3326
H 0.9097 0.8882 -2.0455
H 0.1119 3.0613 -1.8630
N 0.4913 -2.1274 -1.2229
H -1.1429 3.9540 0.0568
C -1.1974 0.5861 -2.0403
C 1.8633 -2.7817 3.2891
N 0.7858 -2.1332 2.8543
C 3.0529 -2.1255 3.5911
N -0.5473 -0.3060 0.7612
H -2.3646 3.1761 -1.9597
H -3.3312 2.8913 -0.5207
C -2.4718 1.1046 -1.3648
H 1.8375 -1.5836 0.2399
H -1.2661 2.3437 0.7567
H 0.6154 -1.2154 -3.1473
H 2.1731 0.9182 2.9466
H -1.9981 -1.0240 -3.1963
C -0.1026 -1.7447 -2.5033
C 0.5455 0.0943 -0.1316
H -1.1284 1.0889 -3.0134
H -2.6212 0.5451 -0.4410
H 1.7798 -3.8548 3.4021
N 3.1776 -0.8046 3.4721
H 3.9180 -2.6749 3.9370
H 0.9629 2.7246 -0.3691
C 0.1027 0.9854 -1.3110
C -2.4183 2.5895 -1.0367
H 1.0164 -2.9825 -1.3328
H -1.1780 -0.3836 2.7328
H -0.7328 -1.2927 0.6099
C 0.0646 2.4748 -0.9396
H -1.9173 -1.3694 -1.4827
C -0.2953 -0.0698 2.1754
C -1.3675 -0.9161 -2.3104
H -3.3209 0.8897 -2.0198
H -0.3719 -2.6677 -3.0167
H 2.1290 -0.7660 -1.3031
H 1.2552 0.6978 0.4465
C 1.3453 -1.1206 -0.6171
C -1.1920 2.8911 -0.1861
SMILES: c1cnc(CN[C@H]2CNCC[C@H]3CCCC[C@H]32)cn1

43
C15H24N4
C 0.0610 1.5905 -2.5875
H 0.1103 -1.9044 -0.0881
H -1.2012 -1.3960 -1.1402
H -1.5699 1.6258 -1.3679
H 0.2677 2.9083 3.1865
C -1.8251 -2.5354 0.5862
H 0.6153 2.4975 -2.3254
C -1.4319 -2.6922 2.0466
C -0.0685 0.8118 -0.2465
H -2.0995 -3.3874 2.5585
H 0.8728 0.3016 -0.4749
N 1.2131 1.9091 1.5553
C -0.9178 -1.5240 -0.0969
H -0.4248 -3.1161 2.1033
H 4.2668 0.3274 -3.5502
H -0.3575 -0.9937 -3.3897
C 0.3225 2.1299 0.4266
H -1.5377 1.5752 2.4433
C 2.8335 -1.2419 -3.8854
H -0.5808 2.6945 0.7011
H -1.1466 -1.4480 3.7871
H -2.4752 -0.9552 2.7534
N 1.5530 -1.6260 -3.8515
N -0.7617 1.0353 -1.5211
H 3.5583 -1.9732 -4.2163
H -1.9568 0.2311 0.5676
H -0.6035 1.8434 -3.4161
C 0.5573 1.9013 2.8541
H -0.9404 0.8090 3.8888
C -0.6860 1.0221 2.8481
C 0.6850 -0.7089 -3.4364
C -0.5482 -0.2938 2.0764
C -0.9253 -0.1542 0.5893
H 0.4901 -0.6389 2.1389
C -1.4484 -1.3403 2.7428
H 1.2731 1.5133 3.5813
C 1.0733 0.5809 -3.0589
C 3.2260 0.0345 -3.5168
H 0.8540 2.7321 -0.3102
H -2.8627 -2.1926 0.5248
H 1.9607 2.5858 1.5523
H -1.7757 -3.4938 0.0671
N 2.3511 0.9555 -3.0991
SMILES: c1cnc(CN[C@H]2CNCC[C@H]3CCCC[C@@H]32)cn1